**Computed conformers (gas phase, atoms numbered as in the SMILES, hydrogens last, ±0.4 kJ/mol)**

CC(=O)c1ncccc1NO

conformer: shape | ΔE (kJ/mol)
- 1: C1-C2-C4-N5 -3°; C8-C9-N10-O11 -28°; C9-N10-O11-H19 123°; hydrogen bond N10-H···O3 1.93 Å | 0.00
- 2: C1-C2-C4-N5 -4°; C8-C9-N10-O11 130°; C9-N10-O11-H19 88°; hydrogen bond O11-H···O3 1.78 Å | 16.10

COCCNC(=O)[C@H](N)[S@](C)=O

- 1: C1-O2-C3-C4 -160°; O2-C3-C4-N5 61°; C3-C4-N5-C6 124°; C4-N5-C6-O7 10°; N5-C6-C8-N9 180°; hydrogen bond N5-H···O12 2.07 Å; hydrogen bond N9-H···O7 2.10 Å | 0.00
- 2: C1-O2-C3-C4 174°; O2-C3-C4-N5 -61°; C3-C4-N5-C6 -154°; C4-N5-C6-O7 4°; N5-C6-C8-N9 173°; hydrogen bond N5-H···O12 1.96 Å; hydrogen bond N9-H···O7 2.08 Å | 1.00
- 3: C1-O2-C3-C4 177°; O2-C3-C4-N5 -59°; C3-C4-N5-C6 -131°; C4-N5-C6-O7 0°; N5-C6-C8-N9 -18° | 6.27
- 4: C1-O2-C3-C4 177°; O2-C3-C4-N5 -62°; C3-C4-N5-C6 -91°; C4-N5-C6-O7 -5°; N5-C6-C8-N9 -20° | 6.39
- 5: C1-O2-C3-C4 -92°; O2-C3-C4-N5 77°; C3-C4-N5-C6 88°; C4-N5-C6-O7 -1°; N5-C6-C8-N9 175°; hydrogen bond N5-H···O12 1.98 Å; hydrogen bond N9-H···O7 2.09 Å | 7.36

CCOc1ccc2nnccc2c1Sc1ncncn1

- 1: C1-C2-O3-C4 178°; C2-O3-C4-C5 3°; C12-C13-S14-C15 -111°; C13-S14-C15-N16 -177° | 0.00
- 2: C1-C2-O3-C4 -75°; C2-O3-C4-C5 -10°; C12-C13-S14-C15 112°; C13-S14-C15-N16 -4° | 3.61
- 3: C1-C2-O3-C4 -77°; C2-O3-C4-C5 -7°; C12-C13-S14-C15 -106°; C13-S14-C15-N16 2° | 5.04

C=Cc1nc(C)cc(OC(C)=O)n1

- 1: C1-C2-C3-N4 -178°; C7-C8-O9-C10 -46°; C8-O9-C10-C11 179° | 0.00
- 2: C1-C2-C3-N4 -1°; C7-C8-O9-C10 -46°; C8-O9-C10-C11 178° | 2.27
- 3: C1-C2-C3-N4 -176°; C7-C8-O9-C10 -149°; C8-O9-C10-C11 34° | 9.10
- 4: C1-C2-C3-N4 1°; C7-C8-O9-C10 -150°; C8-O9-C10-C11 33° | 10.28